## Bonds broken and formed (computed, gas phase, 298.15 K, bond dissociation enthalpies in kJ/mol, from a machine-learned potential, ±2 kJ/mol)

CCC=CCC1CCC1 + methane (C) → CCCC=CCC1CCC1 + hydrogen ([H][H]); broken C-H in CCC=CCC1CCC1 425, C-H in methane (C) 438; formed C-C in CCCC=CCC1CCC1 376, H-H in hydrogen ([H][H]) 435; ΔH 863 - 811 = 52 kJ/mol

CCC=CCO + water (O) → ethanol (CCO) + allyl alcohol (C=CCO); broken C-C in CCC=CCO 421, O-H in water (O) 496; formed C-O in ethanol (CCO) 393, C-H in allyl alcohol (C=CCO) 465; ΔH 917 - 858 = 59 kJ/mol

CCC=CCS(C)(=O)=O + water (O) → CS(=O)(=O)CC=CCCO + hydrogen ([H][H]); broken C-H in CCC=CCS(C)(=O)=O 426, O-H in water (O) 496; formed C-O in CS(=O)(=O)CC=CCCO 405, H-H in hydrogen ([H][H]) 435; ΔH 922 - 840 = 82 kJ/mol

CCC=CN[N+](=O)[O-] + hydrogen fluoride (F) → CCF + C=CN[N+](=O)[O-]; broken C-C in CCC=CN[N+](=O)[O-] 427, F-H in hydrogen fluoride (F) 570; formed C-F in CCF 473, C-H in C=CN[N+](=O)[O-] 474; ΔH 997 - 947 = 50 kJ/mol